## Computed bonds broken and formed (gas phase, 298.15 K, bond dissociation enthalpies in kJ/mol, from a machine-learned potential, ±2 kJ/mol)

N#CCC(=O)Nc1cccc(C2CC2)c1 + hydrogen chloride, Cl -> N#CCC(=O)Nc1cccc(C2CC2Cl)c1 + hydrogen, [H][H]
Broken: C-H in N#CCC(=O)Nc1cccc(C2CC2)c1 457.5, Cl-H in hydrogen chloride, Cl 431.1
Formed: C-Cl in N#CCC(=O)Nc1cccc(C2CC2Cl)c1 383.5, H-H in hydrogen, [H][H] 435.4
ΔH = 888.6 - 818.9 = 69.7 kJ/mol

C=CC1CCCC1CC + hydrogen bromide, Br -> C=CC1CCCC1CCBr + hydrogen, [H][H]
Broken: C-H in C=CC1CCCC1CC 423.6, Br-H in hydrogen bromide, Br 364.7
Formed: C-Br in C=CC1CCCC1CCBr 300.2, H-H in hydrogen, [H][H] 435.4
ΔH = 788.3 - 735.6 = 52.7 kJ/mol